# Reaction energies (computed, gas phase, 298.15 K, ±2 to 5 kJ/mol)

reaction: type | ΔH (kJ/mol) | Gibbs energy of reaction (kJ/mol)
C=C(C(N)=O)C1CO1 + O -> CC(O)(C(N)=O)C1CO1: addition of water to the C=C bond | -67.6 | -17.4
C=C(C(N)=O)C1CO1 + BrBr -> NC(=O)C(Br)(CBr)C1CO1: addition of bromine to the C=C bond | -108.3 | -58.5
C=C(C(N)=O)C1CO1 + C=CC=C -> NC(=O)C1(C2CO2)CC=CCC1: Diels-Alder reaction with 1,3-butadiene | -168.3 | -103.9
C=C(C(N)=O)C1CO1 + O -> C=C(C(N)=O)C(O)CO: opening of the epoxide with water | -102.8 | -55.4
c1coc(PCC2CO2)c1 + ClCl -> Clc1ccoc1PCC1CO1 + Cl: chlorination of the aromatic ring | -109.9 | -107.1
c1coc(PCC2CO2)c1 + O -> OCC(O)CPc1ccco1: opening of the epoxide with water | -94.1 | -48.2
c1coc(PCC2CO2)c1 + O[N+](=O)[O-] -> O=[N+]([O-])c1coc(PCC2CO2)c1 + O: nitration of the aromatic ring with nitric acid | -110.5 | -104.0
c1coc(PCC2CO2)c1 + O[N+](=O)[O-] -> O=[N+]([O-])c1ccc(PCC2CO2)o1 + O: nitration of the aromatic ring with nitric acid | -105.6 | -99.0
c1ccc(COC2NC3(Nc4conn4)CCC3O2)nc1 + O[N+](=O)[O-] -> O=[N+]([O-])c1ccnc(COC2NC3(Nc4conn4)CCC3O2)c1 + O: nitration of the aromatic ring with nitric acid | -113.7 | -108.6
c1ccc(COC2NC3(Nc4conn4)CCC3O2)nc1 + [H][H] -> CCC1OC(OCc2ccccn2)NC1Nc1conn1: opening of the four-membered ring with hydrogen | -118.2 | -87.6
c1ccc(COC2NC3(Nc4conn4)CCC3O2)nc1 + O[N+](=O)[O-] -> O=[N+]([O-])c1onnc1NC12CCC1OC(OCc1ccccn1)N2 + O: nitration of the aromatic ring with nitric acid | -95.6 | -86.5